**Bond dissociation enthalpy by substituent (calculated, isolated molecules, 298.15 K, ±2 kJ/mol)**

| substituent | molecule | product | bond dissociation enthalpy (kJ/mol) |
| --- | --- | --- | --- |
| methoxycarbonyl | COC(=O)CNC(=O)c1cccc(N)c1 | [CH2]C(=O)OC + [NH]C(=O)c1cccc(N)c1 | 381.6 |
| ethyl | CCCNC(=O)c1cccc(N)c1 | [CH2]CC + [NH]C(=O)c1cccc(N)c1 | 396.4 |
| amino | NCNC(=O)c1cccc(N)c1 | [CH2]N + [NH]C(=O)c1cccc(N)c1 | 381.4 |
| phenyl | Nc1cccc(C(=O)NCc2ccccc2)c1 | [NH]C(=O)c1cccc(N)c1 + [CH2]c1ccccc1 | 344.6 |
| bromo | Nc1cccc(C(=O)NCBr)c1 | [NH]C(=O)c1cccc(N)c1 + [CH2]Br | 395.6 |
| benzyl | Nc1cccc(C(=O)NCCc2ccccc2)c1 | [NH]C(=O)c1cccc(N)c1 + [CH2]Cc1ccccc1 | 405.2 |
| isopropyl | CC(C)CNC(=O)c1cccc(N)c1 | [CH2]C(C)C + [NH]C(=O)c1cccc(N)c1 | 399.1 |
| ethynyl | C#CCNC(=O)c1cccc(N)c1 | C#C[CH2] + [NH]C(=O)c1cccc(N)c1 | 340.1 |
| carbamoyl | NC(=O)CNC(=O)c1cccc(N)c1 | [CH2]C(N)=O + [NH]C(=O)c1cccc(N)c1 | 389.7 |
| acetyl | CC(=O)CNC(=O)c1cccc(N)c1 | [CH2]C(C)=O + [NH]C(=O)c1cccc(N)c1 | 378.6 |
| tert-butyl | CC(C)(C)CNC(=O)c1cccc(N)c1 | [CH2]C(C)(C)C + [NH]C(=O)c1cccc(N)c1 | 402.3 |
| cyclopropyl | Nc1cccc(C(=O)NCC2CC2)c1 | [NH]C(=O)c1cccc(N)c1 + [CH2]C1CC1 | 385.3 |
| aminomethyl | NCCNC(=O)c1cccc(N)c1 | [CH2]CN + [NH]C(=O)c1cccc(N)c1 | 405.1 |
| carboxy | Nc1cccc(C(=O)NCC(=O)O)c1 | [NH]C(=O)c1cccc(N)c1 + [CH2]C(=O)O | 379.7 |
| methoxy | COCNC(=O)c1cccc(N)c1 | [CH2]OC + [NH]C(=O)c1cccc(N)c1 | 396.6 |
| hydroxy | Nc1cccc(C(=O)NCO)c1 | [NH]C(=O)c1cccc(N)c1 + [CH2]O | 406.0 |
| trifluoromethyl | Nc1cccc(C(=O)NCC(F)(F)F)c1 | [NH]C(=O)c1cccc(N)c1 + [CH2]C(F)(F)F | 400.5 |
| hydroxymethyl | Nc1cccc(C(=O)NCCO)c1 | [NH]C(=O)c1cccc(N)c1 + [CH2]CO | 405.4 |
| acetamido | CC(=O)NCNC(=O)c1cccc(N)c1 | [CH2]NC(C)=O + [NH]C(=O)c1cccc(N)c1 | 387.1 |
| mercapto | Nc1cccc(C(=O)NCS)c1 | [NH]C(=O)c1cccc(N)c1 + [CH2]S | 374.0 |

| substituent | molecule | product | bond dissociation enthalpy (kJ/mol) |
| --- | --- | --- | --- |
| mercapto | Sc1cccc2cc[nH]c12 | Sc1[c]ccc2cc[nH]c12 + [H] | 476.4 |
| benzyl | c1ccc(Cc2cccc3cc[nH]c23)cc1 | [c]1ccc2cc[nH]c2c1Cc1ccccc1 + [H] | 472.6 |
| phenyl | c1ccc(-c2cccc3cc[nH]c23)cc1 | [c]1ccc2cc[nH]c2c1-c1ccccc1 + [H] | 473.6 |
| methoxy | COc1cccc2cc[nH]c12 | COc1[c]ccc2cc[nH]c12 + [H] | 473.8 |
| aminomethyl | NCc1cccc2cc[nH]c12 | NCc1[c]ccc2cc[nH]c12 + [H] | 472.4 |
| formyl | O=Cc1cccc2cc[nH]c12 | O=Cc1[c]ccc2cc[nH]c12 + [H] | 475.8 |
| methylthio | CSc1cccc2cc[nH]c12 | CSc1[c]ccc2cc[nH]c12 + [H] | 475.8 |
| H | c1ccc2[nH]ccc2c1 | [c]1ccc2cc[nH]c2c1 + [H] | 472.4 |
| hydroxy | Oc1cccc2cc[nH]c12 | Oc1[c]ccc2cc[nH]c12 + [H] | 476.2 |
| ethyl | CCc1cccc2cc[nH]c12 | CCc1[c]ccc2cc[nH]c12 + [H] | 472.3 |
| tert-butyl | CC(C)(C)c1cccc2cc[nH]c12 | CC(C)(C)c1[c]ccc2cc[nH]c12 + [H] | 465.3 |
| isopropyl | CC(C)c1cccc2cc[nH]c12 | CC(C)c1[c]ccc2cc[nH]c12 + [H] | 469.6 |
| carbamoyl | NC(=O)c1cccc2cc[nH]c12 | NC(=O)c1[c]ccc2cc[nH]c12 + [H] | 465.0 |
| nitro | O=[N+]([O-])c1cccc2cc[nH]c12 | O=[N+]([O-])c1[c]ccc2cc[nH]c12 + [H] | 484.3 |
| dimethylamino | CN(C)c1cccc2cc[nH]c12 | CN(C)c1[c]ccc2cc[nH]c12 + [H] | 471.8 |
| fluoro | Fc1cccc2cc[nH]c12 | Fc1[c]ccc2cc[nH]c12 + [H] | 482.9 |
| carboxy | O=C(O)c1cccc2cc[nH]c12 | O=C(O)c1[c]ccc2cc[nH]c12 + [H] | 477.7 |
| cyclopropyl | c1cc(C2CC2)c2[nH]ccc2c1 | [c]1ccc2cc[nH]c2c1C1CC1 + [H] | 473.7 |
| vinyl | C=Cc1cccc2cc[nH]c12 | C=Cc1[c]ccc2cc[nH]c12 + [H] | 471.6 |
| acetyl | CC(=O)c1cccc2cc[nH]c12 | CC(=O)c1[c]ccc2cc[nH]c12 + [H] | 470.0 |